Heats of reaction, computed (isolated molecules, 298.15 K, ±0.7 kcal/mol)

reaction                                                                                 reaction enthalpy (kcal/mol)
CC(=O)NC(Br)CCC=O + methanol (CO) ⇌ COC(O)CCC(Br)NC(C)=O                                 -10.7
CC(=O)NC(Br)CCC=O + ammonia (N) ⇌ CC(=O)NC(N)CCC=O + hydrogen bromide (Br)               2.8
CC(=O)NC(Br)CCC=O + methane (C) ⇌ formaldehyde (C=O) + CCCC(Br)NC(C)=O                   12.5
CC(=O)NC(Br)CCC=O + hydroxylamine (NO) ⇌ CC(=O)NC(Br)CCC=NO + water (O)                  -10.4
CC(=O)NC(Br)CCC=O + chlorine (ClCl) ⇌ CC(=O)NC(Cl)(Br)CCC=O + hydrogen chloride (Cl)     -21.2
CC(=O)NC(Br)CCC=O + methylamine (CN) ⇌ CN=CCCC(Br)NC(C)=O + water (O)                    -5.1
CC(=O)NC(Br)CCC=O + hydrogen cyanide (C#N) ⇌ CC(=O)NC(Br)CCC(O)C#N                       -14.0
CC(=O)NC(Br)CCC=O + water (O) ⇌ acetic acid (CC(=O)O) + NC(Br)CCC=O                      2.4
C#Cc1ccc(O)cc1 + nitric acid (O[N+](=O)[O-]) ⇌ C#Cc1ccc(O)c([N+](=O)[O-])c1 + water (O)  -32.8
C#Cc1ccc(O)cc1 + nitric acid (O[N+](=O)[O-]) ⇌ C#Cc1ccc(O)cc1[N+](=O)[O-] + water (O)    -25.2
C#Cc1ccc(O)cc1 + chlorine (ClCl) ⇌ C#Cc1ccc(O)c(Cl)c1 + hydrogen chloride (Cl)           -30.3
C#Cc1ccc(O)cc1 + methane (C) ⇌ acetylene (C#C) + Cc1ccc(O)cc1                            8.7
C#Cc1ccc(O)cc1 + chlorine (ClCl) ⇌ C#Cc1ccc(O)cc1Cl + hydrogen chloride (Cl)             -28.0
C#Cc1ccc(O)cc1 + hydrogen ([H][H]) ⇌ C=Cc1ccc(O)cc1                                      -40.5